Geometry, calculated (gas phase, Å, at the energy minimum)

29
C14H11Cl2NO
Cl -2.332 2.734 3.639
C -1.319 0.420 2.687
C 0.811 1.684 1.426
H 2.082 0.951 -1.004
C -0.349 0.700 -1.982
H 2.618 -0.697 -1.344
C -1.169 1.799 2.762
C 0.521 -0.344 -1.681
H -0.006 3.513 2.218
C 0.158 -1.643 -2.032
H 2.680 -2.545 2.396
C -1.044 -1.900 -2.677
C -0.385 -0.327 1.982
C 1.642 -0.480 0.520
H -0.087 1.713 -1.708
C -0.107 2.440 2.143
C -1.559 0.461 -2.625
C 1.807 -0.102 -0.928
H -1.324 -2.906 -2.953
O 2.083 -1.807 2.257
C -1.895 -0.841 -2.966
C 0.686 0.297 1.343
H -2.236 1.270 -2.856
H -2.157 -0.057 3.174
H -0.491 -1.400 1.922
N 2.313 -1.500 0.908
Cl -3.401 -1.153 -3.763
H 1.638 2.181 0.937
H 0.822 -2.464 -1.794
SMILES: O/N=C(/Cc1ccc(Cl)cc1)c1ccc(Cl)cc1

29
C14H11Cl2NO
H -3.915 -0.628 1.082
C 1.994 0.021 -3.466
H -1.977 2.451 3.327
N 0.673 -2.495 -0.429
C 1.089 1.030 -1.039
Cl 2.241 2.471 -4.575
H 1.537 -0.007 1.471
C -1.765 -0.728 1.143
H 1.789 -1.907 -2.560
C 1.221 -0.350 -1.202
C 0.873 -1.271 -0.099
O 0.338 -3.291 0.674
C -3.066 0.962 2.238
H -1.716 -1.618 0.532
H 2.354 -0.358 -4.411
C 1.850 1.392 -3.281
Cl -4.608 1.649 2.625
C -1.911 1.561 2.718
C 0.762 -0.755 1.310
C 1.398 1.905 -2.075
C -0.589 -0.147 1.616
H 0.250 -4.159 0.274
H 0.720 1.437 -0.108
H 0.951 -1.582 1.993
H 1.287 2.971 -1.950
H 0.225 1.465 2.774
C -3.004 -0.179 1.449
C -0.679 1.000 2.401
C 1.679 -0.841 -2.429
SMILES: O/N=C(\Cc1ccc(Cl)cc1)c1ccc(Cl)cc1

26
C12H10ClNO2
H 0.395 1.854 1.046
C -1.143 0.453 0.565
H -3.599 -1.904 0.530
H -2.924 1.310 -2.206
H -1.610 -1.207 1.839
Cl -4.758 -0.819 -1.822
O 0.696 -1.129 3.046
C -1.519 1.152 -0.579
H 1.094 -1.843 3.549
C -3.012 -1.050 0.227
H -0.935 2.004 -0.899
C 1.999 0.004 -0.080
C 3.326 -0.138 -1.868
H -0.158 0.890 2.421
C 2.617 1.017 -1.916
N 1.542 -1.057 1.930
C -1.899 -0.654 0.956
C -3.368 -0.333 -0.908
H 2.575 1.829 -2.617
C -2.632 0.767 -1.320
H 3.259 -1.750 -0.291
O 1.802 1.124 -0.836
C 1.211 -0.101 1.140
C 2.923 -0.803 -0.671
C 0.074 0.862 1.360
H 4.042 -0.476 -2.596
SMILES: O/N=C(\Cc1ccc(Cl)cc1)c1ccco1

26
C12H10ClNOS
H -2.142 2.079 -2.908
H 0.870 3.089 2.867
C 1.052 2.034 2.741
C 1.045 1.368 1.487
S 1.548 -0.429 3.242
C 1.302 0.024 1.598
C 1.314 1.180 3.774
H -3.333 -1.581 -1.047
H 1.801 0.421 -1.032
C 1.357 -0.957 0.519
Cl -4.506 0.571 -2.475
H -0.984 -2.016 -0.392
H 1.381 1.414 4.824
C -0.224 -0.216 -1.279
H 1.630 -1.250 -1.559
C -2.864 0.271 -2.015
C -2.551 -0.882 -1.307
C 1.214 -0.488 -0.903
O 1.526 -3.054 -0.220
N 1.512 -2.181 0.876
H 1.683 -3.901 0.203
C -0.565 0.935 -1.986
H 0.841 1.857 0.547
C -1.880 1.186 -2.360
C -1.233 -1.119 -0.943
H 0.206 1.647 -2.253
SMILES: O/N=C(\Cc1ccc(Cl)cc1)c1cccs1

23
C8H9BFNO3
O 0.521 -2.840 0.914
C -0.606 0.559 0.423
H -3.554 -0.635 -0.807
H 0.981 1.049 1.781
H 0.168 -0.486 2.117
C -0.598 1.787 -0.238
H 0.579 -3.779 0.726
N 2.607 -0.046 -0.013
H -1.681 -1.272 0.714
C -1.672 -0.314 0.212
H -1.649 3.097 -1.602
C -1.637 2.147 -1.089
H 0.230 2.465 -0.087
C 0.540 0.165 1.327
F -3.688 1.597 -2.092
C 1.592 -0.589 0.555
H 3.124 -2.167 -0.735
O 2.477 -2.794 -0.399
C -2.679 1.256 -1.271
C -2.720 0.029 -0.637
H 3.470 1.576 -0.294
B 1.538 -2.148 0.336
O 2.657 1.342 0.160
SMILES: O/N=C(\Cc1ccc(F)cc1)B(O)O

22
C9H8F3NO
H 0.139 0.746 3.512
C -0.302 0.684 1.396
H 0.045 1.692 1.207
N 0.902 2.033 -1.539
F -0.632 -1.634 4.138
H -1.613 -1.980 -0.222
C -1.237 -1.375 0.592
C -0.242 0.167 2.684
H 2.361 3.111 -1.948
C -0.688 -1.125 2.896
H -1.429 1.447 -1.032
H 2.389 -0.171 -2.011
F 1.140 -0.281 -3.558
C 0.493 0.825 -1.603
O 2.187 2.176 -2.077
H -1.376 -0.176 -1.722
C 1.328 -0.273 -2.212
C -0.866 0.515 -1.051
H -1.519 -2.916 2.084
C -1.185 -1.911 1.874
C -0.802 -0.078 0.340
F 0.907 -1.475 -1.746
SMILES: O/N=C(/Cc1ccc(F)cc1)C(F)F